Distorted molecules: calculated positions (bohr) and forces (hartree/bohr, ±0.00018); atoms in the order of the SMILES, hydrogens last

**COC(=O)COC(=O)O**

Energy above the relaxed shape: 0.0140 hartree

15
positions, forces
C 2.933 0.789 4.383 0.0131 0.0181 -0.0264
O 1.715 1.893 2.135 0.0134 -0.0106 0.0191
C -0.050 0.404 1.105 0.0096 0.0059 0.0024
O -0.732 -1.592 1.938 -0.0014 0.0043 -0.0057
C -0.992 1.770 -1.213 -0.0503 0.0033 0.0086
O -2.866 0.236 -2.467 0.0007 0.0300 0.0184
C -1.906 -1.715 -3.655 0.0654 0.0248 0.0165
O 0.345 -2.097 -3.912 -0.0096 -0.0026 -0.0024
O -3.713 -3.050 -4.459 -0.0289 -0.0846 -0.0551
H 1.566 0.557 5.806 -0.0169 -0.0078 0.0164
H 4.318 2.190 5.000 -0.0029 -0.0031 -0.0048
H 3.862 -0.975 3.880 -0.0036 0.0010 0.0008
H 0.442 2.276 -2.506 0.0190 0.0026 -0.0086
H -2.044 3.525 -0.608 0.0125 -0.0205 -0.0058
H -2.935 -4.535 -5.439 -0.0201 0.0391 0.0265

**C[Si](C)(C)[C@H]1CC[C@@H](F)CC1**

Energy above the relaxed shape: 0.0753 hartree

30
positions, forces
C 0.298 -4.034 3.845 -0.0465 -0.0406 0.0146
Si -0.873 -2.879 0.749 0.0216 -0.0093 -0.0218
C -4.209 -3.756 0.204 -0.0141 -0.0087 0.0480
C 1.089 -4.527 -1.826 0.0270 -0.0207 0.0450
C -0.434 0.659 0.447 0.0238 -0.0313 0.0608
C 2.352 1.337 1.278 -0.0175 0.0644 -0.1706
C 2.656 4.337 1.053 0.0556 -0.0937 -0.1260
C 1.796 5.327 -1.615 -0.0339 -0.0329 0.0153
F 3.301 4.486 -3.647 -0.0032 0.0040 0.0209
C -0.966 4.463 -2.116 0.0020 0.0240 -0.0438
C -1.262 1.648 -2.007 0.0251 0.0053 -0.0316
H 2.205 -3.689 4.234 0.0319 0.0016 0.0010
H -0.144 -6.207 4.119 0.0114 0.0429 -0.0075
H -0.744 -3.088 5.371 -0.0007 -0.0019 -0.0017
H -5.473 -2.694 1.605 0.0143 -0.0198 -0.0173
H -4.504 -5.846 0.320 0.0008 0.0172 0.0054
H -4.804 -3.240 -1.599 -0.0099 0.0118 -0.0336
H 0.846 -6.632 -1.709 -0.0014 0.0171 0.0007
H 3.210 -4.243 -1.516 -0.0286 0.0009 -0.0064
H 0.577 -3.992 -3.659 -0.0052 0.0108 -0.0293
H -1.595 1.462 2.000 -0.0030 -0.0001 -0.0077
H 3.074 0.628 2.805 0.0296 -0.0400 0.0961
H 3.708 0.654 -0.375 -0.0262 0.0060 0.0318
H 4.574 4.839 1.067 0.0283 0.0078 0.0155
H 1.638 5.050 2.342 -0.0740 0.0669 0.0974
H 1.869 7.333 -1.523 0.0048 0.0184 -0.0070
H -1.643 5.148 -4.094 0.0136 -0.0060 0.0338
H -2.190 5.313 -0.712 -0.0019 0.0060 0.0040
H -3.134 1.089 -2.408 -0.0280 -0.0015 0.0006
H -0.245 0.827 -3.653 0.0042 0.0017 0.0133

**C=CO[C@@H](C=C)/C=C/B(O)O**

Energy above the relaxed shape: 0.0094 hartree

22
positions, forces
C 2.220 -1.328 4.597 0.0034 -0.0097 -0.0098
C 0.263 0.195 4.962 0.0001 0.0037 0.0010
O -1.682 0.747 3.408 -0.0082 0.0101 -0.0054
C -1.788 -0.440 1.025 0.0293 -0.0184 -0.0070
C -4.295 -0.131 -0.143 -0.0363 0.0136 0.0256
C -6.189 1.199 0.980 0.0121 -0.0334 -0.0513
C 0.181 0.550 -0.821 -0.0005 0.0222 0.0139
C 1.620 -0.803 -2.380 -0.0026 -0.0125 0.0007
B 3.520 0.406 -4.288 -0.0296 0.0129 0.0231
O 4.934 -0.941 -5.855 0.0193 -0.0424 -0.0232
O 3.614 2.971 -4.388 0.0258 0.0103 -0.0180
H 2.508 -2.375 2.855 0.0004 0.0030 0.0050
H 3.575 -1.556 6.100 -0.0001 0.0007 0.0001
H 0.053 1.248 6.681 -0.0008 0.0023 0.0059
H -1.375 -2.452 1.351 -0.0039 -0.0008 -0.0040
H -4.651 -1.211 -1.845 0.0028 0.0041 -0.0012
H -5.972 2.111 2.700 0.0045 0.0158 0.0269
H -7.983 1.232 -0.003 -0.0008 0.0034 0.0044
H 0.354 2.623 -0.783 -0.0009 -0.0087 -0.0024
H 1.375 -2.860 -2.263 0.0027 0.0039 -0.0023
H 4.664 -2.777 -5.789 0.0037 0.0255 0.0012
H 4.945 3.504 -5.591 -0.0204 -0.0055 0.0167